# Conformers, calculated (gas phase, atoms numbered as in the SMILES, hydrogens last, from a machine-learned potential, ±0.004 eV)

## C=C[C@@H](CC#N)S/C=C/Br

{"conformer": "1", "shape": "C1-C2-C3-C4 -11°; C2-C3-C4-C5 -174°; C2-C3-S7-C8 -63°; C3-S7-C8-C9 -125°", "delta_e_ev": 0.000}
{"conformer": "2", "shape": "C1-C2-C3-C4 127°; C2-C3-C4-C5 -63°; C2-C3-S7-C8 61°; C3-S7-C8-C9 135°", "delta_e_ev": 0.005}
{"conformer": "3", "shape": "C1-C2-C3-C4 127°; C2-C3-C4-C5 -174°; C2-C3-S7-C8 64°; C3-S7-C8-C9 134°", "delta_e_ev": 0.029}
{"conformer": "4", "shape": "C1-C2-C3-C4 123°; C2-C3-C4-C5 57°; C2-C3-S7-C8 65°; C3-S7-C8-C9 -177°", "delta_e_ev": 0.067}

## C=C[C@@H](CC#N)S/C=C/CC

{"conformer": "1", "shape": "C1-C2-C3-C4 -10°; C2-C3-C4-C5 -63°; C2-C3-S7-C8 -62°; C3-S7-C8-C9 -131°; C8-C9-C10-C11 -3°", "delta_e_ev": 0.000}
{"conformer": "2", "shape": "C1-C2-C3-C4 126°; C2-C3-C4-C5 -63°; C2-C3-S7-C8 64°; C3-S7-C8-C9 135°; C8-C9-C10-C11 123°", "delta_e_ev": 0.006}
{"conformer": "3", "shape": "C1-C2-C3-C4 127°; C2-C3-C4-C5 -63°; C2-C3-S7-C8 63°; C3-S7-C8-C9 138°; C8-C9-C10-C11 3°", "delta_e_ev": 0.008}
{"conformer": "4", "shape": "C1-C2-C3-C4 127°; C2-C3-C4-C5 -174°; C2-C3-S7-C8 64°; C3-S7-C8-C9 133°; C8-C9-C10-C11 121°", "delta_e_ev": 0.038}
{"conformer": "5", "shape": "C1-C2-C3-C4 127°; C2-C3-C4-C5 -173°; C2-C3-S7-C8 66°; C3-S7-C8-C9 135°; C8-C9-C10-C11 -114°", "delta_e_ev": 0.039}

## C=C[C@@H](CC#N)S/C=C/CC(C)=O

{"conformer": "1", "shape": "C1-C2-C3-C4 126°; C2-C3-C4-C5 65°; C2-C3-S7-C8 -162°; C3-S7-C8-C9 108°; C8-C9-C10-C11 94°", "delta_e_ev": 0.000}
{"conformer": "2", "shape": "C1-C2-C3-C4 126°; C2-C3-C4-C5 61°; C2-C3-S7-C8 -176°; C3-S7-C8-C9 100°; C8-C9-C10-C11 101°", "delta_e_ev": 0.002}
{"conformer": "3", "shape": "C1-C2-C3-C4 117°; C2-C3-C4-C5 45°; C2-C3-S7-C8 -79°; C3-S7-C8-C9 -106°; C8-C9-C10-C11 -119°", "delta_e_ev": 0.010}
{"conformer": "4", "shape": "C1-C2-C3-C4 117°; C2-C3-C4-C5 -68°; C2-C3-S7-C8 172°; C3-S7-C8-C9 121°; C8-C9-C10-C11 117°", "delta_e_ev": 0.014}
{"conformer": "5", "shape": "C1-C2-C3-C4 -11°; C2-C3-C4-C5 -179°; C2-C3-S7-C8 -83°; C3-S7-C8-C9 71°; C8-C9-C10-C11 101°", "delta_e_ev": 0.026}

## C=C[C@@H](CC#N)S/C=C\Oc1ccccc1

{"conformer": "1", "shape": "C1-C2-C3-C4 -9°; C2-C3-C4-C5 -63°; C2-C3-S7-C8 -62°; C3-S7-C8-C9 -152°; C8-C9-O10-C11 153°", "delta_e_ev": 0.000}
{"conformer": "2", "shape": "C1-C2-C3-C4 124°; C2-C3-C4-C5 56°; C2-C3-S7-C8 -174°; C3-S7-C8-C9 -36°; C8-C9-O10-C11 151°", "delta_e_ev": 0.006}
{"conformer": "3", "shape": "C1-C2-C3-C4 123°; C2-C3-C4-C5 -64°; C2-C3-S7-C8 63°; C3-S7-C8-C9 -166°; C8-C9-O10-C11 149°", "delta_e_ev": 0.016}
{"conformer": "4", "shape": "C1-C2-C3-C4 -10°; C2-C3-C4-C5 -64°; C2-C3-S7-C8 -61°; C3-S7-C8-C9 -97°; C8-C9-O10-C11 -159°", "delta_e_ev": 0.023}
{"conformer": "5", "shape": "C1-C2-C3-C4 119°; C2-C3-C4-C5 52°; C2-C3-S7-C8 -55°; C3-S7-C8-C9 -109°; C8-C9-O10-C11 163°", "delta_e_ev": 0.042}

## C=C[C@@H](CC#N)S/C=C/[Si](C)(C)C

{"conformer": "1", "shape": "C1-C2-C3-C4 -9°; C2-C3-C4-C5 -63°; C2-C3-S7-C8 -62°; C3-S7-C8-C9 -156°; C8-C9-Si10-C11 115°", "delta_e_ev": 0.000}
{"conformer": "2", "shape": "C1-C2-C3-C4 123°; C2-C3-C4-C5 -64°; C2-C3-S7-C8 62°; C3-S7-C8-C9 -177°; C8-C9-Si10-C11 121°", "delta_e_ev": 0.002}
{"conformer": "3", "shape": "C1-C2-C3-C4 -4°; C2-C3-C4-C5 65°; C2-C3-S7-C8 -56°; C3-S7-C8-C9 -163°; C8-C9-Si10-C11 -3°", "delta_e_ev": 0.004}
{"conformer": "4", "shape": "C1-C2-C3-C4 125°; C2-C3-C4-C5 -173°; C2-C3-S7-C8 66°; C3-S7-C8-C9 -165°; C8-C9-Si10-C11 -1°", "delta_e_ev": 0.039}
{"conformer": "5", "shape": "C1-C2-C3-C4 119°; C2-C3-C4-C5 -172°; C2-C3-S7-C8 164°; C3-S7-C8-C9 163°; C8-C9-Si10-C11 121°", "delta_e_ev": 0.042}

## C=C[C@@H](CC#N)S/C=C\[Si](C)(C)C

{"conformer": "1", "shape": "C1-C2-C3-C4 -10°; C2-C3-C4-C5 -172°; C2-C3-S7-C8 -63°; C3-S7-C8-C9 -145°; C8-C9-Si10-C11 -57°", "delta_e_ev": 0.000}
{"conformer": "2", "shape": "C1-C2-C3-C4 -9°; C2-C3-C4-C5 -64°; C2-C3-S7-C8 -63°; C3-S7-C8-C9 -146°; C8-C9-Si10-C11 62°", "delta_e_ev": 0.008}
{"conformer": "3", "shape": "C1-C2-C3-C4 124°; C2-C3-C4-C5 -64°; C2-C3-S7-C8 62°; C3-S7-C8-C9 155°; C8-C9-Si10-C11 -65°", "delta_e_ev": 0.013}
{"conformer": "4", "shape": "C1-C2-C3-C4 119°; C2-C3-C4-C5 -66°; C2-C3-S7-C8 173°; C3-S7-C8-C9 144°; C8-C9-Si10-C11 59°", "delta_e_ev": 0.028}